## Electron affinities of radicals (computed, gas phase, 298.15 K, machine-learned potential, ±0.5 kcal/mol)

| radical | anion | electron affinity (kcal/mol) |
| --- | --- | --- |
| CC(C)[CH]C(=O)COO | CC(C)[CH-]C(=O)COO | 56.6 |
| CC(C)CC(=O)CO[O] | CC(C)CC(=O)CO[O-] | 43.7 |
| CC(C)[CH]C(=O)CS | CC(C)[CH-]C(=O)CS | 49.7 |
| CC(C)CC(=O)[CH]S | CC(C)CC(=O)[CH-]S | 41.5 |
| CC(C)CC(=O)C[S] | CC(C)CC(=O)C[S-] | 58.4 |
| C[CH]C(=O)CB(O)O | C[CH-]C(=O)CB(O)O | 50.3 |
| CCC(=O)[CH]B(O)O | CCC(=O)[CH-]B(O)O | 59.5 |
| CCC(=O)CB([O])O | CCC(=O)CB([O-])O | 78.7 |
| C[CH]C(=O)CC#N | C[CH-]C(=O)CC#N | 51.1 |
| CCC(=O)[CH]C#N | CCC(=O)[CH-]C#N | 65.5 |
| C[CH]C(=O)CC(=O)OC | C[CH-]C(=O)CC(=O)OC | 43.8 |
| CCC(=O)[CH]C(=O)OC | CCC(=O)[CH-]C(=O)OC | 63.6 |
| C[CH]C(=O)CC(C)C | C[CH-]C(=O)CC(C)C | 39.1 |
| CCC(=O)[CH]C(C)C | CCC(=O)[CH-]C(C)C | 40.5 |
| C[CH]C(=O)CC=O | C[CH-]C(=O)CC=O | 48.0 |
| CCC(=O)[CH]C=O | CCC(=O)[CH-]C=O | 65.5 |
| C[CH]C(=O)CC=[N+]=[N-] | C[CH-]C(=O)CC=[N+]=[N-] | 45.7 |
| CCC(=O)[CH]C=[N+]=[N-] | CCC(=O)[CH-]C=[N+]=[N-] | 37.1 |
| C[CH]C(=O)CCC(C)=O | C[CH-]C(=O)CCC(C)=O | 44.1 |
| CCC(=O)[CH]CC(C)=O | CCC(=O)[CH-]CC(C)=O | 51.5 |
| CCC(=O)C[CH]C(C)=O | CCC(=O)C[CH-]C(C)=O | 42.4 |
| [CH2]C(=O)CCC(=O)CC | [CH2-]C(=O)CCC(=O)CC | 48.8 |
| CCC(=O)[CH]N(C)C | CCC(=O)[CH-]N(C)C | 27.6 |
| C[CH]C(=O)CS | C[CH-]C(=O)CS | 47.0 |
| CCC(=O)[CH]S | CCC(=O)[CH-]S | 39.7 |
| CCC(=O)C[S] | CCC(=O)C[S-] | 57.5 |
| CC[CH]C(=O)CC | CC[CH-]C(=O)CC | 39.2 |
| C[CH]C(=O)CCC | C[CH-]C(=O)CCC | 38.2 |